## Reaction energies, calculated (isolated molecules, 298.15 K, from a machine-learned potential, ±0.03 eV)

reaction	type	reaction enthalpy (eV)	ΔG (eV)	log10 K
COP(=O)(O)OCS + water (O) = methyl phosphate (COP(=O)(O)O) + OCS	hydrolysis of the phosphate	0.080	-0.002	0.0
COP(=O)(O)OCS + water (O) = methanol (CO) + O=P(O)(O)OCS	hydrolysis of the phosphate	0.168	0.137	-2.3
COP(=O)(O)OCS + chlorine (ClCl) = O=P(O)(OCS)OCCl + hydrogen chloride (Cl)	chlorination of a saturated carbon	-1.082	-1.066	18.0
COP(=O)(O)OCS + chlorine (ClCl) = COP(=O)(O)OC(S)Cl + hydrogen chloride (Cl)	chlorination of a saturated carbon	-1.114	-1.084	18.3
C=CCc1ccc(C)cc1 + chlorine (ClCl) = C=CC(Cl)c1ccc(C)cc1 + hydrogen chloride (Cl)	chlorination of a saturated carbon	-1.253	-1.221	20.6
C=CCc1ccc(C)cc1 + water (O) = Cc1ccc(CCCO)cc1	addition of water to the C=C bond	-0.392	0.094	-1.6
C=CCc1ccc(C)cc1 + bromine (BrBr) = Cc1ccc(CC(Br)CBr)cc1	addition of bromine to the C=C bond	-1.328	-0.806	13.6
C=CCc1ccc(C)cc1 + chlorine (ClCl) = C=CCc1ccc(C)c(Cl)c1 + hydrogen chloride (Cl)	chlorination of the aromatic ring	-1.322	-1.270	21.5
C=CCc1ccc(C)cc1 + 1,3-butadiene (C=CC=C) = Cc1ccc(CC2CC=CCC2)cc1	Diels-Alder reaction with 1,3-butadiene	-1.748	-1.099	18.6
C=CCc1ccc(C)cc1 + chlorine (ClCl) = C=CCc1ccc(C)cc1Cl + hydrogen chloride (Cl)	chlorination of the aromatic ring	-1.301	-1.270	21.5
C=CCc1ccc(C)cc1 + chlorine (ClCl) = C=CCc1ccc(CCl)cc1 + hydrogen chloride (Cl)	chlorination of a saturated carbon	-1.190	-1.148	19.4
C=CCc1ccc(C)cc1 + methane (C) = ethylene (C=C) + CCc1ccc(C)cc1	exchange of groups with methane	0.221	0.174	-2.9
C=Cc1cc(OC(C)=O)n[nH]1 + 1,3-butadiene (C=CC=C) = CC(=O)Oc1cc(C2CC=CCC2)[nH]n1	Diels-Alder reaction with 1,3-butadiene	-1.665	-0.991	16.7
C=Cc1cc(OC(C)=O)n[nH]1 + hydrogen ([H][H]) = CCc1cc(OC(C)=O)n[nH]1	hydrogenation of the C=C bond	-1.222	-0.853	14.4
C=Cc1cc(OC(C)=O)n[nH]1 + hydrogen chloride (Cl) = CC(=O)Oc1cc(CCCl)[nH]n1	addition of hydrogen chloride to the C=C bond	-0.569	-0.088	1.5
C=Cc1cc(OC(C)=O)n[nH]1 + chlorine (ClCl) = C=Cc1cc(OC(=O)CCl)n[nH]1 + hydrogen chloride (Cl)	chlorination of a saturated carbon	-0.987	-0.953	16.1
C=Cc1cc(OC(C)=O)n[nH]1 + water (O) = CC(=O)Oc1cc(C(C)O)[nH]n1	addition of water to the C=C bond	-0.434	0.062	-1.1
C=Cc1cc(OC(C)=O)n[nH]1 + water (O) = C=Cc1cc(O)n[nH]1 + acetic acid (CC(=O)O)	hydrolysis of the C(=O)-O bond	-0.171	-0.227	3.8
C=Cc1cc(OC(C)=O)n[nH]1 + methane (C) = C=Cc1cc(OC=O)n[nH]1 + ethane (CC)	exchange of groups with methane	0.443	0.432	-7.3
C=Cc1cc(OC(C)=O)n[nH]1 + bromine (BrBr) = CC(=O)Oc1cc(C(Br)CBr)[nH]n1	addition of bromine to the C=C bond	-1.068	-0.557	9.4
CC(=O)NCC=CC(=O)CNC(C)=O + chlorine (ClCl) = CC(=O)NCC=CC(=O)CNC(=O)CCl + hydrogen chloride (Cl)	chlorination of a saturated carbon	-1.129	-1.103	18.6
CC(=O)NCC=CC(=O)CNC(C)=O + hydrogen ([H][H]) = CC(=O)NCC=CC(O)CNC(C)=O	hydrogenation of the C=O bond	-0.547	-0.187	3.2
CC(=O)NCC=CC(=O)CNC(C)=O + hydrogen ([H][H]) = CC(=O)NCCCC(=O)CNC(C)=O	hydrogenation of the C=C bond	-1.232	-0.914	15.5
CC(=O)NCC=CC(=O)CNC(C)=O + chlorine (ClCl) = CC(=O)NCC(=O)C=CCNC(=O)CCl + hydrogen chloride (Cl)	chlorination of a saturated carbon	-1.126	-1.124	19.0
CC(=O)NCC=CC(=O)CNC(C)=O + water (O) = CC(=O)NCC=CC(=O)CN + acetic acid (CC(=O)O)	hydrolysis of the C(=O)-N bond	0.290	0.177	-3.0
CC(=O)NCC=CC(=O)CNC(C)=O + hydrogen chloride (Cl) = CC(=O)NCC(=O)CC(Cl)CNC(C)=O	addition of hydrogen chloride to the C=C bond	-0.758	-0.252	4.3
CC(=O)NCC=CC(=O)CNC(C)=O + methane (C) = CC(=O)C=CCNC(C)=O + N-methylacetamide (CNC(C)=O)	exchange of groups with methane	0.242	0.032	-0.5
CC(=O)NCC=CC(=O)CNC(C)=O + methylamine (CN) = CN=C(C=CCNC(C)=O)CNC(C)=O + water (O)	imine formation with methylamine	0.026	0.138	-2.3